Isomers (calculated, isolated molecules, 298.15 K):

C14H19ClN4O4 (±1 kcal/mol)

isomer: ΔH relative to the lowest isomer listed (kcal/mol)
NC(=O)c1nc(Cl)ccc1C(=O)N(CO)[C@@H]1C[C@H](N)CC[C@@H]1O: 0.0
CCO[C@@H](O)[C@@H](CN)[C@]1([N+](=O)[O-])C[C@@]1(Cl)/N=N/c1ccccc1: 144.5

C8H11NO2S (±0.2 kcal/mol)

CS(=O)(=O)/C(=C/CC#N)C1CC1: 0.0
CS(=O)(=O)/C(=C\CC#N)C1CC1: 0.6

C11H17N5O4S (±0.3 kcal/mol)

CS(=O)(=O)[C@@H]1NC[C@@H]2CCN(C(=O)Cc3nnon3)C[C@H]21: 0.0
CS(=O)(=O)[C@@H]1NC[C@H]2CCN(C(=O)Cc3nnon3)C[C@H]21: 1.2
CS(=O)(=O)[C@@H]1NC[C@H]2CCN(C(=O)Cc3nnon3)C[C@@H]21: 2.0
CS(=O)(=O)[C@@H]1NC[C@@H]2CCN(C(=O)Cc3nnon3)C[C@@H]21: 2.6

C9H15F3N2O (±0.7 kcal/mol)

FC(F)(F)O[C@@H]1CCC[C@H]2CNCN[C@@H]21: 0.0
FC(F)(F)O[C@]12CCCN[C@H]1NCCC2: 4.2
FC(F)(F)[C@@H]1CCCO[C@@H]2CNCN[C@H]12: 16.4